**Calculated geometry and vibrations (isolated molecules, Å, at the energy minimum)**

CC(C)c1ccc(CCl)cc1, C10H13Cl:

24
CC(C)c1ccc(CCl)cc1
H -2.637 -3.478 -0.404
C -0.259 -0.662 1.239
H 2.921 0.650 0.565
H -0.070 -0.577 2.302
H 1.029 1.395 2.006
C 0.226 2.832 0.646
C -1.948 -3.072 -1.138
C 0.203 0.335 0.383
Cl -0.824 -4.415 -1.555
H 0.162 3.022 -0.426
H 2.366 1.725 -0.717
H 0.754 3.670 1.103
H -0.939 -0.984 -2.536
C 2.383 1.575 0.363
C -0.957 -1.761 0.752
H -2.486 -2.839 -2.052
H 2.939 2.402 0.806
C -1.211 -1.888 -0.610
C 0.963 1.523 0.923
H 0.284 0.963 -1.673
H -0.787 2.805 1.044
C -0.057 0.202 -0.983
C -0.752 -0.894 -1.473
H -1.303 -2.527 1.435

Harmonic vibrations (cm^-1): 24, 39, 63, 137, 189, 231, 252, 263, 296, 341, 405, 412, 461, 534, 569, 649, 695, 727, 768, 838, 850, 858, 914, 922, 932, 968, 974, 985, 1039, 1076, 1125, 1140, 1172, 1179, 1202, 1246, 1248, 1299, 1314, 1345, 1351, 1382, 1402, 1421, 1457, 1493, 1496, 1497, 1510, 1514, 1556, 1624, 1664, 3032, 3034, 3037, 3097, 3106, 3111, 3116, 3119, 3160, 3168, 3170, 3184, 3187
Zero-point energy: 128.0 kcal/mol
Entropy at 298.15 K (vibrations below 60 cm^-1 counted as 60): 440.9 J/(mol K)
Rotational constants (GHz): 2.585, 0.403, 0.398

CC(C)c1ccc(CO)cc1, C10H14O:

25
CC(C)c1ccc(CO)cc1
H -0.029 1.677 -2.246
C -0.501 1.325 0.238
C -0.344 -0.304 -2.979
H 2.372 1.410 -1.671
H -1.204 1.809 2.209
H -0.161 -0.036 -4.020
H 0.853 -1.635 -0.661
H 0.408 -2.116 1.708
H 2.066 0.957 -3.354
H 0.023 -1.319 -2.828
H -1.160 0.373 4.050
H 2.300 -0.291 -2.129
C 0.157 -1.147 1.297
H -2.241 -1.586 3.210
C 1.866 0.692 -2.315
C -0.750 1.051 1.582
C 0.077 0.371 -0.592
H -1.420 -0.306 -2.808
C -0.420 -0.183 2.127
C 0.401 -0.873 -0.040
C 0.362 0.676 -2.044
C -0.683 -0.489 3.576
H -0.765 2.293 -0.170
H 0.252 -0.681 4.101
O -1.459 -1.666 3.759

Harmonic vibrations (cm^-1): 29, 40, 84, 154, 194, 234, 258, 277, 287, 298, 370, 409, 418, 490, 537, 585, 648, 709, 759, 824, 854, 856, 914, 932, 963, 974, 986, 990, 1037, 1060, 1075, 1126, 1141, 1179, 1200, 1206, 1243, 1248, 1310, 1328, 1351, 1370, 1382, 1402, 1420, 1424, 1455, 1492, 1497, 1509, 1514, 1517, 1554, 1623, 1664, 3023, 3032, 3034, 3035, 3092, 3106, 3111, 3116, 3118, 3164, 3171, 3180, 3190, 3837
Zero-point energy: 136.7 kcal/mol
Entropy at 298.15 K (vibrations below 60 cm^-1 counted as 60): 436.9 J/(mol K)
Rotational constants (GHz): 2.847, 0.535, 0.508

CC(C)c1ccc(F)cc1, C9H11F:

21
CC(C)c1ccc(F)cc1
H -1.042 2.139 0.966
C 2.203 -1.721 0.798
H -1.627 2.833 -0.544
F 3.180 -2.510 1.279
C 2.186 -1.421 -0.549
C 0.241 -0.420 1.167
C 1.168 -0.603 -1.032
C -0.913 0.796 -0.730
H -2.340 -0.824 -0.976
H 2.950 -1.821 -1.198
H -0.510 -0.037 1.846
C 0.185 -0.090 -0.189
H 0.111 2.656 -0.263
C -0.862 2.191 -0.108
C 1.246 -1.235 1.672
H -0.744 0.898 -1.805
H -2.516 0.067 0.535
H -3.065 0.789 -0.975
H 1.143 -0.359 -2.086
C -2.290 0.167 -0.527
H 1.295 -1.496 2.718

Harmonic vibrations (cm^-1): 39, 97, 194, 224, 243, 265, 292, 405, 418, 425, 445, 532, 547, 645, 705, 737, 829, 841, 851, 915, 932, 955, 972, 977, 1034, 1073, 1113, 1141, 1174, 1180, 1244, 1265, 1308, 1322, 1350, 1377, 1403, 1421, 1452, 1492, 1498, 1510, 1514, 1553, 1644, 1659, 3032, 3033, 3036, 3105, 3110, 3116, 3118, 3177, 3180, 3214, 3215
Zero-point energy: 110.9 kcal/mol
Entropy at 298.15 K (vibrations below 60 cm^-1 counted as 60): 396.1 J/(mol K)
Rotational constants (GHz): 3.339, 0.723, 0.681